**Vibrations (computed, gas phase, harmonic)**

NC(=O)[C@@H]1C[C@@H]([C@H](N)OC(F)(F)F)CO1, C7H11F3N2O3

Harmonic vibrations (cm^-1): 27, 37, 52, 56, 75, 88, 138, 194, 242, 296, 313, 327, 359, 371, 398, 435, 477, 486, 512, 523, 594, 625, 644, 653, 694, 707, 762, 809, 842, 861, 913, 942, 953, 984, 1014, 1054, 1070, 1098, 1124, 1136, 1169, 1187, 1201, 1223, 1257, 1271, 1302, 1308, 1319, 1337, 1351, 1363, 1399, 1401, 1419, 1466, 1496, 1533, 1598, 1676, 1768, 3034, 3041, 3065, 3087, 3090, 3110, 3160, 3536, 3598, 3630, 3740
Zero-point energy: 526 kJ/mol
Entropy at 298.15 K (vibrations below 60 cm^-1 counted as 60): 510.9 J/(mol K)
Rotational constants (GHz): 1.379, 0.277, 0.259

NC(=O)[C@@H]1C[C@H]([C@@H](N)OC(F)(F)F)CO1, C7H11F3N2O3

Harmonic vibrations (cm^-1): 34, 46, 48, 85, 109, 130, 182, 207, 254, 301, 302, 338, 352, 365, 438, 466, 501, 507, 512, 578, 622, 626, 644, 658, 688, 715, 768, 817, 821, 851, 871, 961, 981, 987, 1016, 1024, 1065, 1092, 1102, 1131, 1164, 1187, 1199, 1255, 1261, 1273, 1280, 1323, 1329, 1334, 1342, 1371, 1407, 1409, 1422, 1453, 1510, 1524, 1608, 1691, 1758, 3041, 3083, 3087, 3095, 3103, 3130, 3148, 3511, 3599, 3625, 3741
Zero-point energy: 529 kJ/mol
Entropy at 298.15 K (vibrations below 60 cm^-1 counted as 60): 496.2 J/(mol K)
Rotational constants (GHz): 1.303, 0.311, 0.291